Calculated geometry and vibrations of CN(C)[C@@H]1CNc2ncc3ncoc3c2C1, C11H14N4O (isolated molecules, Å, at the energy minimum):

Harmonic vibrations (cm^-1): 37, 72, 103, 139, 187, 203, 219, 243, 254, 292, 328, 341, 382, 432, 456, 479, 487, 511, 525, 525, 628, 636, 652, 706, 718, 791, 813, 864, 878, 902, 920, 923, 943, 1018, 1062, 1065, 1069, 1086, 1100, 1115, 1140, 1160, 1183, 1202, 1218, 1252, 1281, 1287, 1303, 1304, 1315, 1322, 1338, 1344, 1388, 1411, 1443, 1458, 1475, 1485, 1496, 1499, 1504, 1512, 1516, 1524, 1541, 1570, 1647, 1690, 2918, 2940, 2948, 2987, 3027, 3087, 3095, 3098, 3126, 3144, 3147, 3193, 3280, 3617
Zero-point energy: 6.790 eV
Entropy at 298.15 K (vibrations below 60 cm^-1 counted as 60): 472.9 J/(mol K)
Rotational constants (GHz): 1.160, 0.337, 0.266

30
C11H14N4O
H 0.992 1.033 2.750
C -4.014 -1.905 1.038
C -0.179 0.182 0.694
H 2.563 1.810 2.848
H -3.274 -2.338 -2.934
N -4.211 -2.277 -0.172
H 3.849 0.742 0.379
H 3.774 2.367 1.086
C -0.778 -0.648 -1.647
H 0.442 1.853 -1.325
C 3.266 1.675 0.417
C 1.033 0.929 -1.335
H 2.463 0.087 2.442
H 3.261 2.122 -0.573
H -0.621 1.140 0.986
H -4.645 -2.077 1.892
C -2.270 -1.127 0.058
H -0.103 -0.422 1.598
H 1.993 1.143 -1.795
C -3.087 -1.788 -0.850
N -1.543 -1.274 -2.559
H 1.776 -0.488 0.080
O -2.861 -1.198 1.285
C -1.078 -0.524 -0.281
H 0.431 -0.033 -3.112
N 0.408 -0.124 -2.110
C 1.206 0.457 0.107
N 1.911 1.459 0.904
C -2.684 -1.843 -2.175
C 1.982 1.068 2.306